## Reaction enthalpies from bond strengths, computed (isolated molecules, 298.15 K, bond dissociation enthalpies in kJ/mol, ±2 kJ/mol)

C#Cc1ccc(C(F)(F)F)[nH]1 + CCl (chloromethane) -> C (methane) + C#Cc1[nH]c(C(F)(F)F)cc1Cl; broken H-C in C#Cc1ccc(C(F)(F)F)[nH]1 504.9, C-Cl in CCl (chloromethane) 349.7; formed H-C in C (methane) 438.0, C-Cl in C#Cc1[nH]c(C(F)(F)F)cc1Cl 424.9; ΔH 854.6 - 862.9 = -8.3 kJ/mol

C#Cc1ccc(C)[nH]1 + C (methane) -> Cc1ccc(C)[nH]1 + C#C (acetylene); broken C-C in C#Cc1ccc(C)[nH]1 620.1, C-H in C (methane) 438.0; formed C-C in Cc1ccc(C)[nH]1 463.4, C-H in C#C (acetylene) 557.2; ΔH 1058.1 - 1020.6 = 37.5 kJ/mol